# Computed conformers of CCO[C@@H](Cl)O[C@H]1NC[C@@H](C[C@@H](C)c2c[nH]nn2)S1 (gas phase, atoms numbered as in the SMILES, hydrogens last, ±0.1 kcal/mol)

conformer,shape,relative energy (kcal/mol)
1,C1-C2-O3-C4 169°; C2-O3-C4-Cl5 -71°; O3-C4-O6-C7 178°; C4-O6-C7-N8 -172°; C9-C10-C11-C12 -170°,0.00
2,C1-C2-O3-C4 172°; C2-O3-C4-Cl5 71°; O3-C4-O6-C7 172°; C4-O6-C7-N8 180°; C9-C10-C11-C12 -63°,0.38
3,C1-C2-O3-C4 175°; C2-O3-C4-Cl5 -70°; O3-C4-O6-C7 170°; C4-O6-C7-N8 -177°; C9-C10-C11-C12 -164°,0.38
4,C1-C2-O3-C4 -174°; C2-O3-C4-Cl5 -64°; O3-C4-O6-C7 82°; C4-O6-C7-N8 -65°; C9-C10-C11-C12 172°; hydrogen bond N8-H···O3 2.13 Å,1.39
5,C1-C2-O3-C4 177°; C2-O3-C4-Cl5 163°; O3-C4-O6-C7 -63°; C4-O6-C7-N8 75°; C9-C10-C11-C12 -73°; hydrogen bond N8-H···O3 2.26 Å,3.34